## Reaction enthalpies from bond strengths (calculated, isolated molecules, 298.15 K, bond dissociation enthalpies in kJ/mol, from a machine-learned potential, ±3 kJ/mol)

CN(C)c1cccc(C=CCC(C)(C)C)c1 + hydrogen chloride (Cl) → CC(C)(C)CC=CCl + dimethylaminobenzene (CN(C)c1ccccc1)
Broken: C-C in CN(C)c1cccc(C=CCC(C)(C)C)c1 487, Cl-H in hydrogen chloride (Cl) 431
Formed: C-Cl in CC(C)(C)CC=CCl 402, C-H in dimethylaminobenzene (CN(C)c1ccccc1) 469
ΔH = 918 - 871 = 47 kJ/mol